# Vibrations (calculated, gas phase, harmonic)

## O=C(N[C@H]1CCNC1)N[C@]12CCCS[C@H]1[C@@H]1CCNCN[C@H]1CC2, C17H31N5OS

Harmonic vibrations (cm^-1): 13, 36, 39, 48, 59, 77, 85, 100, 125, 136, 178, 181, 221, 239, 253, 269, 280, 287, 296, 315, 337, 342, 362, 371, 390, 396, 414, 419, 444, 479, 492, 511, 526, 557, 567, 575, 592, 613, 674, 686, 691, 715, 765, 768, 775, 793, 806, 812, 851, 866, 878, 884, 908, 915, 944, 946, 952, 956, 987, 992, 1006, 1012, 1030, 1033, 1039, 1054, 1083, 1084, 1088, 1099, 1113, 1121, 1129, 1146, 1146, 1159, 1167, 1180, 1181, 1189, 1200, 1205, 1216, 1220, 1245, 1247, 1265, 1268, 1276, 1281, 1301, 1303, 1307, 1317, 1320, 1321, 1333, 1340, 1349, 1352, 1367, 1370, 1373, 1376, 1382, 1389, 1391, 1396, 1402, 1404, 1428, 1445, 1464, 1471, 1472, 1480, 1487, 1496, 1497, 1498, 1502, 1506, 1516, 1516, 1525, 1534, 1543, 1745, 2952, 2953, 2975, 2975, 2986, 3020, 3024, 3027, 3031, 3032, 3038, 3041, 3048, 3054, 3055, 3066, 3076, 3077, 3083, 3089, 3090, 3099, 3102, 3111, 3118, 3126, 3545, 3549, 3552, 3560, 3647
Zero-point energy: 1291.9 kJ/mol
Entropy at 298.15 K (vibrations below 60 cm^-1 counted as 60): 654.2 J/(mol K)
Rotational constants (GHz): 0.432, 0.119, 0.111

## O=C(N[C@H]1CCNC1)N[C@]12CCCS[C@@H]1[C@H]1CCNCN[C@H]1CC2, C17H31N5OS

Harmonic vibrations (cm^-1): 20, 35, 52, 61, 70, 84, 102, 118, 130, 136, 152, 198, 217, 245, 257, 286, 291, 294, 303, 310, 336, 365, 375, 392, 401, 410, 421, 435, 443, 483, 496, 538, 552, 573, 579, 602, 616, 666, 680, 692, 758, 771, 782, 784, 787, 812, 815, 828, 860, 869, 882, 893, 895, 915, 924, 939, 944, 961, 965, 974, 993, 1013, 1020, 1027, 1036, 1046, 1050, 1064, 1078, 1093, 1096, 1118, 1121, 1127, 1130, 1146, 1150, 1165, 1182, 1189, 1201, 1206, 1221, 1224, 1231, 1255, 1259, 1264, 1280, 1287, 1291, 1304, 1310, 1321, 1331, 1337, 1343, 1346, 1351, 1359, 1371, 1374, 1379, 1382, 1384, 1389, 1397, 1401, 1402, 1406, 1421, 1474, 1479, 1485, 1485, 1488, 1491, 1491, 1493, 1495, 1501, 1505, 1505, 1510, 1519, 1522, 1561, 1732, 2959, 2964, 3018, 3021, 3034, 3034, 3035, 3036, 3040, 3042, 3045, 3054, 3057, 3059, 3070, 3077, 3078, 3081, 3082, 3093, 3107, 3108, 3109, 3119, 3120, 3132, 3505, 3506, 3515, 3532, 3624
Zero-point energy: 1295.8 kJ/mol
Entropy at 298.15 K (vibrations below 60 cm^-1 counted as 60): 644.6 J/(mol K)
Rotational constants (GHz): 0.403, 0.126, 0.111

## O=C(N[C@H]1CCNC1)Sc1coc2ncnnc12, C10H11N5O2S

Harmonic vibrations (cm^-1): 12, 33, 47, 52, 88, 97, 127, 160, 194, 238, 251, 274, 334, 400, 406, 420, 469, 495, 534, 577, 581, 597, 626, 650, 682, 702, 746, 785, 815, 826, 833, 849, 872, 911, 916, 948, 957, 964, 993, 1005, 1040, 1093, 1094, 1113, 1115, 1147, 1185, 1199, 1208, 1221, 1243, 1270, 1274, 1281, 1291, 1332, 1349, 1368, 1397, 1414, 1438, 1440, 1499, 1510, 1515, 1537, 1572, 1590, 1651, 1769, 2976, 3001, 3078, 3102, 3105, 3130, 3136, 3220, 3285, 3555, 3582
Zero-point energy: 579.0 kJ/mol
Entropy at 298.15 K (vibrations below 60 cm^-1 counted as 60): 527.0 J/(mol K)
Rotational constants (GHz): 0.787, 0.228, 0.192

## O=C(N[C@H]1CCNC1)c1c(/C=N/O)cncc1NCCO, C13H19N5O3

Harmonic vibrations (cm^-1): 25, 32, 44, 47, 57, 71, 81, 93, 112, 129, 145, 189, 198, 217, 246, 266, 298, 320, 334, 354, 373, 406, 413, 428, 432, 460, 500, 527, 549, 584, 595, 605, 626, 671, 703, 731, 755, 792, 812, 821, 857, 878, 883, 896, 908, 924, 935, 945, 952, 978, 991, 999, 1020, 1038, 1089, 1090, 1104, 1109, 1144, 1158, 1166, 1201, 1216, 1225, 1239, 1250, 1272, 1278, 1286, 1291, 1299, 1304, 1321, 1330, 1356, 1386, 1392, 1396, 1398, 1425, 1441, 1442, 1454, 1470, 1497, 1502, 1510, 1522, 1541, 1544, 1561, 1607, 1620, 1669, 1699, 2966, 3010, 3016, 3037, 3071, 3083, 3098, 3102, 3107, 3109, 3123, 3130, 3188, 3199, 3540, 3563, 3636, 3806, 3835
Zero-point energy: 871.3 kJ/mol
Entropy at 298.15 K (vibrations below 60 cm^-1 counted as 60): 621.4 J/(mol K)
Rotational constants (GHz): 0.516, 0.189, 0.147